Computed reaction enthalpies from bond strengths (isolated molecules, 298.15 K, bond dissociation enthalpies in kJ/mol, ±2 kJ/mol)

NCc1cccc2ccccc12 (1-aminomethylnaphthalene) + BrBr (bromine) → Br (hydrogen bromide) + NCc1cccc2ccc(Br)cc12; broken H-C in NCc1cccc2ccccc12 (1-aminomethylnaphthalene) 471.5, Br-Br in BrBr (bromine) 192.5; formed H-Br in Br (hydrogen bromide) 364.7, C-Br in NCc1cccc2ccc(Br)cc12 344.9; ΔH 664.0 - 709.6 = -45.6 kJ/mol